## Bonds broken and formed (calculated, gas phase, 298.15 K, bond dissociation enthalpies in kcal/mol, from a machine-learned potential, ±0.5 kcal/mol)

CCCC(=NO)B(O)O + ClCl → CCC(Cl)C(=NO)B(O)O + Cl: ΔH -27.9 kcal/mol
  broken: C-H in CCCC(=NO)B(O)O 87.4, Cl-Cl in ClCl 57.8
  formed: C-Cl in CCC(Cl)C(=NO)B(O)O 70.1, H-Cl in Cl 103.0

CN(C)CC(Cl)=NO + N → CN(C)CN + ON=CCl: ΔH 11.0 kcal/mol
  broken: C-C in CN(C)CC(Cl)=NO 91.7, N-H in N 107.2
  formed: C-N in CN(C)CN 80.3, C-H in ON=CCl 107.6

COC(=O)C(CP(C)C)=NO + [H][H] → C + CP(C)CC(=NO)C(=O)O: ΔH -23.9 kcal/mol
  broken: C-O in COC(=O)C(CP(C)C)=NO 88.0, H-H in [H][H] 104.1
  formed: C-H in C 104.7, O-H in CP(C)CC(=NO)C(=O)O 111.3

COC(=O)CC(=NO)c1cccs1 + Cl → COC(=O)CC(=NO)c1sccc1Cl + [H][H]: ΔH 18.0 kcal/mol
  broken: C-H in COC(=O)CC(=NO)c1cccs1 115.4, Cl-H in Cl 103.0
  formed: C-Cl in COC(=O)CC(=NO)c1sccc1Cl 96.3, H-H in [H][H] 104.1